Reaction thermochemistry (calculated, gas phase, 298.15 K, machine-learned potential, ±0.7 kcal/mol):

reaction: reaction enthalpy (kcal/mol) | Gibbs energy of reaction (kcal/mol)
- N#Cc1ccnc([N+](=O)[O-])n1 + water (O) = NC(=O)c1ccnc([N+](=O)[O-])n1: -28.3 | -16.8
- N#Cc1ccnc([N+](=O)[O-])n1 + chlorine (ClCl) = N#Cc1nc([N+](=O)[O-])ncc1Cl + hydrogen chloride (Cl): -25.1 | -24.6